Electron affinities of radicals (computed, gas phase, 298.15 K, from a machine-learned potential, ±0.019 eV)

radical: anion, electron affinity (eV)
- CSSCC[NH]: CSSCC[NH-], 1.114
- CSSC[CH]C#N: CSSC[CH-]C#N, 2.027
- CSS[CH]C(=O)O: CSS[CH-]C(=O)O, 2.470
- CSS[CH]C=O: CSS[CH-]C=O, 2.472
- CSSCB([O])O: CSSCB([O-])O, 3.247
- CSSCC([O])=O: CSSCC(=O)[O-], 3.792